# Reaction energies (calculated, gas phase, 298.15 K, ±0.04 eV)

reaction: type, heat of reaction (eV)
O=C(NC(Cl)[N+](=O)[O-])c1ccccc1 + chlorine (ClCl) ⇌ O=C(NC(Cl)[N+](=O)[O-])c1cccc(Cl)c1 + hydrogen chloride (Cl): chlorination of the aromatic ring, -1.230
O=C(NC(Cl)[N+](=O)[O-])c1ccccc1 + nitric acid (O[N+](=O)[O-]) ⇌ O=C(NC(Cl)[N+](=O)[O-])c1ccccc1[N+](=O)[O-] + water (O): nitration of the aromatic ring with nitric acid, -1.027
O=C(NC(Cl)[N+](=O)[O-])c1ccccc1 + methane (C) ⇌ toluene (Cc1ccccc1) + O=CNC(Cl)[N+](=O)[O-]: exchange of groups with methane, 0.431
O=C(NC(Cl)[N+](=O)[O-])c1ccccc1 + chlorine (ClCl) ⇌ O=C(NC(Cl)[N+](=O)[O-])c1ccc(Cl)cc1 + hydrogen chloride (Cl): chlorination of the aromatic ring, -1.248
O=C(NC(F)C(=O)O)c1ccccc1 + water (O) ⇌ NC(F)C(=O)O + benzoic acid (O=C(O)c1ccccc1): hydrolysis of the C(=O)-N bond, 0.016
O=C(NC(F)C(=O)O)c1ccccc1 + methanol (CO) ⇌ COC(=O)C(F)NC(=O)c1ccccc1 + water (O): esterification with methanol, -0.249
O=C(NC(F)C(=O)O)c1ccccc1 + nitric acid (O[N+](=O)[O-]) ⇌ O=C(NC(F)C(=O)O)c1cccc([N+](=O)[O-])c1 + water (O): nitration of the aromatic ring with nitric acid, -1.260
O=C(NC(F)C(=O)O)c1ccccc1 ⇌ O=C(NCF)c1ccccc1 + carbon dioxide (O=C=O): loss of carbon dioxide, -0.384